Conformers, computed (isolated molecules, atoms numbered as in the SMILES, hydrogens last, ±0.004 eV):

CC(C)(C)[C@@H]1C(=O)N[C@@H]1[Si](C)(C)C:

conformer,shape,ΔE (eV)
1,C1-C2-C5-C6 -79°; N8-C9-Si10-C11 -64°,0.000
2,C1-C2-C5-C6 54°; N8-C9-Si10-C11 76°,0.011

CC(C)(C)[C@@H]1NC(=O)[C@@H]1CC#N:

conformer,shape,ΔE (eV)
1,C1-C2-C5-N6 -175°; C7-C9-C10-C11 -176°,0.000
2,C1-C2-C5-N6 56°; C7-C9-C10-C11 85°,0.099
3,C1-C2-C5-N6 56°; C7-C9-C10-C11 -30°,0.138

CC(C)(C)[C@@H]1NC(=O)[C@H]1CCO:

conformer,shape,ΔE (eV)
1,C1-C2-C5-N6 53°; C7-C9-C10-C11 -69°; C9-C10-C11-O12 75°; C10-C11-O12-H29 -58°; hydrogen bond O12-H···O8 1.93 Å,0.000
2,C1-C2-C5-N6 -69°; C7-C9-C10-C11 28°; C9-C10-C11-O12 -82°; C10-C11-O12-H29 59°; hydrogen bond O12-H···O8 1.99 Å,0.099
3,C1-C2-C5-N6 -69°; C7-C9-C10-C11 -75°; C9-C10-C11-O12 -66°; C10-C11-O12-H29 167°,0.107
4,C1-C2-C5-N6 54°; C7-C9-C10-C11 173°; C9-C10-C11-O12 58°; C10-C11-O12-H29 175°,0.120

CC(C)(C)[C@@H]1NC(=O)[C@@H]1CO:

conformer,shape,ΔE (eV)
1,C1-C2-C5-N6 177°; C7-C9-C10-O11 72°; C9-C10-O11-H26 -55°,0.000
2,C1-C2-C5-N6 60°; C7-C9-C10-O11 -173°; C9-C10-O11-H26 -168°,0.047
3,C1-C2-C5-N6 177°; C7-C9-C10-O11 -27°; C9-C10-O11-H26 59°,0.051